**Conformers, computed (isolated molecules, atoms numbered as in the SMILES, hydrogens last, from a machine-learned potential, ±0.004 eV)**

**C(=C/Oc1ccccc1)/Oc1ccccc1**

| conformer | shape | ΔE (eV) |
| --- | --- | --- |
| 1 | C1-C2-O3-C4 -151°; C2-O3-C4-C5 -158°; C2-C1-O10-C11 148°; C1-O10-C11-C12 -23° | 0.000 |
| 2 | C1-C2-O3-C4 -147°; C2-O3-C4-C5 -158°; C2-C1-O10-C11 146°; C1-O10-C11-C12 160° | 0.000 |
| 3 | C1-C2-O3-C4 -42°; C2-O3-C4-C5 -34°; C2-C1-O10-C11 138°; C1-O10-C11-C12 165° | 0.024 |
| 4 | C1-C2-O3-C4 -39°; C2-O3-C4-C5 -40°; C2-C1-O10-C11 133°; C1-O10-C11-C12 -11° | 0.025 |

**C(=C\Oc1ccccc1)/Oc1ccccc1**

| conformer | shape | ΔE (eV) |
| --- | --- | --- |
| 1 | C1-C2-O3-C4 139°; C2-O3-C4-C5 -21°; C2-C1-O10-C11 137°; C1-O10-C11-C12 -21° | 0.000 |
| 2 | C1-C2-O3-C4 140°; C2-O3-C4-C5 161°; C2-C1-O10-C11 139°; C1-O10-C11-C12 -18° | 0.000 |
| 3 | C1-C2-O3-C4 -136°; C2-O3-C4-C5 24°; C2-C1-O10-C11 137°; C1-O10-C11-C12 163° | 0.009 |
| 4 | C1-C2-O3-C4 6°; C2-O3-C4-C5 86°; C2-C1-O10-C11 132°; C1-O10-C11-C12 -14° | 0.057 |

**O=C(C/C(=N\O)c1c[nH]nn1)c1ncc[nH]1**

| conformer | shape | ΔE (eV) |
| --- | --- | --- |
| 1 | O1-C2-C3-C4 -1°; C2-C3-C4-N5 -91°; C4-N5-O6-H19 -179°; C3-C4-C7-C8 -176°; O1-C2-C12-N13 178° | 0.000 |
| 2 | O1-C2-C3-C4 -138°; C2-C3-C4-N5 59°; C4-N5-O6-H19 -179°; C3-C4-C7-C8 172°; O1-C2-C12-N13 -176° | 0.027 |
| 3 | O1-C2-C3-C4 140°; C2-C3-C4-N5 144°; C4-N5-O6-H19 -176°; C3-C4-C7-C8 177°; O1-C2-C12-N13 173° | 0.057 |
| 4 | O1-C2-C3-C4 112°; C2-C3-C4-N5 105°; C4-N5-O6-H19 -48°; C3-C4-C7-C8 173°; O1-C2-C12-N13 176°; hydrogen bond O6-H···N13 1.79 Å | 0.066 |

**CCOc1cnc(C(=O)OCN(C)C)c([C@@H](C)F)c1**

| conformer | shape | ΔE (eV) |
| --- | --- | --- |
| 1 | C1-C2-O3-C4 78°; C2-O3-C4-C5 -178°; N6-C7-C8-O9 158°; C7-C8-O10-C11 173°; C8-O10-C11-N12 -99° | 0.000 |
| 2 | C1-C2-O3-C4 78°; C2-O3-C4-C5 4°; N6-C7-C8-O9 178°; C7-C8-O10-C11 -176°; C8-O10-C11-N12 103° | 0.043 |
| 3 | C1-C2-O3-C4 180°; C2-O3-C4-C5 0°; N6-C7-C8-O9 43°; C7-C8-O10-C11 176°; C8-O10-C11-N12 -98° | 0.103 |
| 4 | C1-C2-O3-C4 180°; C2-O3-C4-C5 1°; N6-C7-C8-O9 161°; C7-C8-O10-C11 176°; C8-O10-C11-N12 -179° | 0.133 |
| 5 | C1-C2-O3-C4 78°; C2-O3-C4-C5 4°; N6-C7-C8-O9 39°; C7-C8-O10-C11 173°; C8-O10-C11-N12 99° | 0.161 |